Conformers (computed, isolated molecules, atoms numbered as in the SMILES, hydrogens last, machine-learned potential, ±0.4 kJ/mol)

**CP(C)c1ccccc1Nc1ccccc1**

conformer	shape	relative energy (kJ/mol)
1	C1-P2-C4-C5 -1°; C8-C9-N10-C11 20°; C9-N10-C11-C12 -150°	0.00
2	C1-P2-C4-C5 56°; C8-C9-N10-C11 -37°; C9-N10-C11-C12 166°	2.78
3	C1-P2-C4-C5 -43°; C8-C9-N10-C11 -40°; C9-N10-C11-C12 -13°	2.81
4	C1-P2-C4-C5 56°; C8-C9-N10-C11 -31°; C9-N10-C11-C12 -21°	2.84

**CP(C)c1ccccc1OC[C@H]1CSCC[C@H]2CCCC[C@H]21**

conformer	shape	relative energy (kJ/mol)
1	C1-P2-C4-C5 13°; C8-C9-O10-C11 15°; C9-O10-C11-C12 168°; O10-C11-C12-C13 175°; C16 on C17 equatorial; C12 on C22 axial	0.00
2	C1-P2-C4-C5 10°; C8-C9-O10-C11 33°; C9-O10-C11-C12 62°; O10-C11-C12-C13 58°; C16 on C17 equatorial; C12 on C22 axial	4.16
3	C1-P2-C4-C5 -109°; C8-C9-O10-C11 -80°; C9-O10-C11-C12 -179°; O10-C11-C12-C13 64°; C16 on C17 equatorial; C12 on C22 axial	6.53
4	C1-P2-C4-C5 -111°; C8-C9-O10-C11 -15°; C9-O10-C11-C12 -165°; O10-C11-C12-C13 70°; C16 on C17 axial; C12 on C22 equatorial	6.71
5	C1-P2-C4-C5 105°; C8-C9-O10-C11 18°; C9-O10-C11-C12 157°; O10-C11-C12-C13 -51°	8.59

**CP(C)c1ccccc1OC[C@H]1CSCC[C@@H]2CCCC[C@H]21**

conformer	shape	relative energy (kJ/mol)
1	C1-P2-C4-C5 -112°; C8-C9-O10-C11 -28°; C9-O10-C11-C12 -64°; O10-C11-C12-C13 -178°; C16 on C17 equatorial; C12 on C22 equatorial	0.00
2	C1-P2-C4-C5 -111°; C8-C9-O10-C11 -9°; C9-O10-C11-C12 -173°; O10-C11-C12-C13 178°; C16 on C17 equatorial; C12 on C22 equatorial	0.49
3	C1-P2-C4-C5 -112°; C8-C9-O10-C11 -8°; C9-O10-C11-C12 -174°; O10-C11-C12-C13 -50°; C16 on C17 equatorial; C12 on C22 equatorial	3.24
4	C1-P2-C4-C5 13°; C8-C9-O10-C11 8°; C9-O10-C11-C12 179°; O10-C11-C12-C13 69°; C16 on C17 equatorial; C12 on C22 equatorial	4.11

**CP(C)c1ccccc1OC[C@H]1CSCC[C@@H]2CCCC[C@@H]21**

conformer	shape	relative energy (kJ/mol)
1	C1-P2-C4-C5 111°; C8-C9-O10-C11 25°; C9-O10-C11-C12 67°; O10-C11-C12-C13 62°; C16 on C17 axial; C12 on C22 equatorial	0.00
2	C1-P2-C4-C5 -6°; C8-C9-O10-C11 -81°; C9-O10-C11-C12 177°; O10-C11-C12-C13 68°; C16 on C17 axial; C12 on C22 equatorial	3.95
3	C1-P2-C4-C5 -128°; C8-C9-O10-C11 -54°; C9-O10-C11-C12 162°; O10-C11-C12-C13 -62°; C16 on C17 axial; C12 on C22 equatorial	10.07
4	C1-P2-C4-C5 -129°; C8-C9-O10-C11 27°; C9-O10-C11-C12 -121°; O10-C11-C12-C13 -57°; C16 on C17 axial; C12 on C22 equatorial	10.38
5	C1-P2-C4-C5 -126°; C8-C9-O10-C11 -55°; C9-O10-C11-C12 160°; O10-C11-C12-C13 65°; C16 on C17 axial; C12 on C22 equatorial	13.67

**CP(C)c1ccccc1S(=O)(=O)COC(F)(F)F**

conformer	shape	relative energy (kJ/mol)
1	C1-P2-C4-C5 -11°; C8-C9-S10-O11 -6°; C9-S10-C13-O14 -61°; S10-C13-O14-C15 129°; C13-O14-C15-F16 -60°	0.00
2	C1-P2-C4-C5 91°; C8-C9-S10-O11 -140°; C9-S10-C13-O14 -49°; S10-C13-O14-C15 -84°; C13-O14-C15-F16 91°	6.80
3	C1-P2-C4-C5 93°; C8-C9-S10-O11 -139°; C9-S10-C13-O14 -178°; S10-C13-O14-C15 -119°; C13-O14-C15-F16 -60°	12.67

**CP(C)c1ccccc1S(=O)(=O)Nc1ccc2ccccc2c1**

conformer	shape	relative energy (kJ/mol)
1	C1-P2-C4-C5 -13°; C8-C9-S10-O11 -133°; C9-S10-N13-C14 -53°; S10-N13-C14-C15 -63°	0.00
2	C1-P2-C4-C5 13°; C8-C9-S10-O11 0°; C9-S10-N13-C14 51°; S10-N13-C14-C15 58°	0.08
3	C1-P2-C4-C5 -90°; C8-C9-S10-O11 1°; C9-S10-N13-C14 51°; S10-N13-C14-C15 -126°	0.51
4	C1-P2-C4-C5 -13°; C8-C9-S10-O11 -133°; C9-S10-N13-C14 -51°; S10-N13-C14-C15 130°	0.59